**Computed heats of reaction (gas phase, 298.15 K, from a machine-learned potential, ±3 kJ/mol)**

reaction	type	heat of reaction (kJ/mol)
Sc1cc(S)on1 + chlorine, ClCl = Sc1noc(S)c1Cl + hydrogen chloride, Cl	chlorination of the aromatic ring	-104.8
Sc1cc(S)on1 + nitric acid, O[N+](=O)[O-] = O=[N+]([O-])c1c(S)noc1S + water, O	nitration of the aromatic ring with nitric acid	-112.2
Sc1ccon1 + nitric acid, O[N+](=O)[O-] = O=[N+]([O-])c1conc1S + water, O	nitration of the aromatic ring with nitric acid	-99.1
Sc1ccon1 + chlorine, ClCl = Sc1nocc1Cl + hydrogen chloride, Cl	chlorination of the aromatic ring	-101.0
Sc1ccon1 + nitric acid, O[N+](=O)[O-] = O=[N+]([O-])c1cc(S)no1 + water, O	nitration of the aromatic ring with nitric acid	-84.6
Sc1ccon1 + chlorine, ClCl = Sc1cc(Cl)on1 + hydrogen chloride, Cl	chlorination of the aromatic ring	-108.2
[SiH3]c1cc(Br)no1 + hydrogen chloride, Cl = [SiH3]c1cc(Cl)no1 + hydrogen bromide, Br	exchange of bromine for chlorine	4.7
[SiH3]c1cc(Br)no1 + chlorine, ClCl = [SiH3]c1onc(Br)c1Cl + hydrogen chloride, Cl	chlorination of the aromatic ring	-101.6
[SiH3]c1cc(Br)no1 + nitric acid, O[N+](=O)[O-] = O=[N+]([O-])c1c(Br)noc1[SiH3] + water, O	nitration of the aromatic ring with nitric acid	-95.7
[SiH3]c1cc([SiH3])on1 + nitric acid, O[N+](=O)[O-] = O=[N+]([O-])c1c([SiH3])noc1[SiH3] + water, O	nitration of the aromatic ring with nitric acid	-118.6
[SiH3]c1cc([SiH3])on1 + chlorine, ClCl = [SiH3]c1noc([SiH3])c1Cl + hydrogen chloride, Cl	chlorination of the aromatic ring	-108.2
[SiH3]c1ccno1 + nitric acid, O[N+](=O)[O-] = O=[N+]([O-])c1cnoc1[SiH3] + water, O	nitration of the aromatic ring with nitric acid	-108.0
[SiH3]c1ccno1 + nitric acid, O[N+](=O)[O-] = O=[N+]([O-])c1cc([SiH3])on1 + water, O	nitration of the aromatic ring with nitric acid	-88.8
[SiH3]c1ccno1 + chlorine, ClCl = [SiH3]c1cc(Cl)no1 + hydrogen chloride, Cl	chlorination of the aromatic ring	-108.4
[SiH3]c1ccno1 + chlorine, ClCl = [SiH3]c1oncc1Cl + hydrogen chloride, Cl	chlorination of the aromatic ring	-102.8
c1c(C2CO2)noc1C1CO1 + chlorine, ClCl = Clc1c(C2CO2)noc1C1CO1 + hydrogen chloride, Cl	chlorination of the aromatic ring	-95.5
c1c(C2CO2)noc1C1CO1 + chlorine, ClCl = ClC1(c2cc(C3CO3)no2)CO1 + hydrogen chloride, Cl	chlorination of a saturated carbon	-116.7
c1c(C2CO2)noc1C1CO1 + nitric acid, O[N+](=O)[O-] = O=[N+]([O-])c1c(C2CO2)noc1C1CO1 + water, O	nitration of the aromatic ring with nitric acid	-90.0
c1c(C2CO2)noc1C1CO1 + water, O = OCC(O)c1cc(C2CO2)on1	opening of the epoxide with water	-100.1
c1c(C2CO2)noc1C1CO1 + chlorine, ClCl = ClC1(c2cc(C3CO3)on2)CO1 + hydrogen chloride, Cl	chlorination of a saturated carbon	-118.0
c1c(C2CO2)noc1C1CO1 + water, O = OCC(O)c1cc(C2CO2)no1	opening of the epoxide with water	-97.3
c1cc(-c2ccno2)ccn1 + nitric acid, O[N+](=O)[O-] = O=[N+]([O-])c1cnccc1-c1ccno1 + water, O	nitration of the aromatic ring with nitric acid	-93.1
c1cc(-c2ccno2)ccn1 + nitric acid, O[N+](=O)[O-] = O=[N+]([O-])c1cc(-c2ccncc2)on1 + water, O	nitration of the aromatic ring with nitric acid	-88.2
c1cc(-c2ccno2)ccn1 + chlorine, ClCl = Clc1cnccc1-c1ccno1 + hydrogen chloride, Cl	chlorination of the aromatic ring	-112.4
c1cc(-c2ccno2)ccn1 + chlorine, ClCl = Clc1cc(-c2ccno2)ccn1 + hydrogen chloride, Cl	chlorination of the aromatic ring	-127.0
c1cc(-c2ccon2)ccn1 + nitric acid, O[N+](=O)[O-] = O=[N+]([O-])c1cc(-c2ccon2)ccn1 + water, O	nitration of the aromatic ring with nitric acid	-119.2
c1cc(-c2ccon2)ccn1 + nitric acid, O[N+](=O)[O-] = O=[N+]([O-])c1cnccc1-c1ccon1 + water, O	nitration of the aromatic ring with nitric acid	-97.5
c1cc(-c2ccon2)ccn1 + chlorine, ClCl = Clc1conc1-c1ccncc1 + hydrogen chloride, Cl	chlorination of the aromatic ring	-97.8
c1cc(-c2ccon2)ccn1 + chlorine, ClCl = Clc1cc(-c2ccon2)ccn1 + hydrogen chloride, Cl	chlorination of the aromatic ring	-128.1
c1cc(C2CC2)no1 + chlorine, ClCl = ClC1(c2ccon2)CC1 + hydrogen chloride, Cl	chlorination of a saturated carbon	-115.3
c1cc(C2CC2)no1 + nitric acid, O[N+](=O)[O-] = O=[N+]([O-])c1cc(C2CC2)no1 + water, O	nitration of the aromatic ring with nitric acid	-90.1
c1cc(C2CC2)no1 + hydrogen, [H][H] = CCCc1ccon1	opening of the three-membered ring with hydrogen	-150.8
c1cc(C2CC2)no1 + nitric acid, O[N+](=O)[O-] = O=[N+]([O-])c1conc1C1CC1 + water, O	nitration of the aromatic ring with nitric acid	-102.0
c1cc(C2CC2)no1 + chlorine, ClCl = ClC1CC1c1ccon1 + hydrogen chloride, Cl	chlorination of a saturated carbon	-109.9
c1cc(C2CC2)no1 + chlorine, ClCl = Clc1conc1C1CC1 + hydrogen chloride, Cl	chlorination of the aromatic ring	-103.9
c1cc(C2CC2)no1 + hydrogen, [H][H] = CC(C)c1ccon1	opening of the three-membered ring with hydrogen	-155.8
c1cc(C2CC2)no1 + chlorine, ClCl = Clc1cc(C2CC2)no1 + hydrogen chloride, Cl	chlorination of the aromatic ring	-110.0
c1cc(C2CCC2)on1 + chlorine, ClCl = ClC1(c2ccno2)CCC1 + hydrogen chloride, Cl	chlorination of a saturated carbon	-119.1
c1cc(C2CCC2)on1 + chlorine, ClCl = ClC1CC(c2ccno2)C1 + hydrogen chloride, Cl	chlorination of a saturated carbon	-131.1
c1cc(C2CCC2)on1 + hydrogen, [H][H] = CCC(C)c1ccno1	opening of the four-membered ring with hydrogen	-147.7
c1cc(C2CCC2)on1 + chlorine, ClCl = Clc1cnoc1C1CCC1 + hydrogen chloride, Cl	chlorination of the aromatic ring	-102.4
c1cc(C2CCC2)on1 + chlorine, ClCl = Clc1cc(C2CCC2)on1 + hydrogen chloride, Cl	chlorination of the aromatic ring	-111.4
c1cc(C2CCC2)on1 + nitric acid, O[N+](=O)[O-] = O=[N+]([O-])c1cc(C2CCC2)on1 + water, O	nitration of the aromatic ring with nitric acid	-93.7
c1cc(C2CCC2)on1 + hydrogen, [H][H] = CCCCc1ccno1	opening of the four-membered ring with hydrogen	-141.4
c1cc(C2CCC2)on1 + nitric acid, O[N+](=O)[O-] = O=[N+]([O-])c1cnoc1C1CCC1 + water, O	nitration of the aromatic ring with nitric acid	-107.5
c1cc(C2CO2)on1 + chlorine, ClCl = Clc1cnoc1C1CO1 + hydrogen chloride, Cl	chlorination of the aromatic ring	-100.8
c1cc(C2CO2)on1 + water, O = OCC(O)c1ccno1	opening of the epoxide with water	-97.3
c1cc(C2CO2)on1 + nitric acid, O[N+](=O)[O-] = O=[N+]([O-])c1cc(C2CO2)on1 + water, O	nitration of the aromatic ring with nitric acid	-88.9
c1cc(C2CO2)on1 + chlorine, ClCl = Clc1cc(C2CO2)on1 + hydrogen chloride, Cl	chlorination of the aromatic ring	-109.4
c1cc(C2CO2)on1 + chlorine, ClCl = ClC1(c2ccno2)CO1 + hydrogen chloride, Cl	chlorination of a saturated carbon	-119.4
c1cc(C2CO2)on1 + nitric acid, O[N+](=O)[O-] = O=[N+]([O-])c1cnoc1C1CO1 + water, O	nitration of the aromatic ring with nitric acid	-99.3
c1cc(C2CO2)on1 + chlorine, ClCl = ClC1OC1c1ccno1 + hydrogen chloride, Cl	chlorination of a saturated carbon	-124.2
c1ccc(-c2cc(C3CC3)on2)cc1 + chlorine, ClCl = ClC1CC1c1cc(-c2ccccc2)no1 + hydrogen chloride, Cl	chlorination of a saturated carbon	-118.9
c1ccc(-c2cc(C3CC3)on2)cc1 + nitric acid, O[N+](=O)[O-] = O=[N+]([O-])c1c(-c2ccccc2)noc1C1CC1 + water, O	nitration of the aromatic ring with nitric acid	-102.8
c1ccc(-c2cc(C3CC3)on2)cc1 + chlorine, ClCl = ClC1(c2cc(-c3ccccc3)no2)CC1 + hydrogen chloride, Cl	chlorination of a saturated carbon	-109.6
c1ccc(-c2cc(C3CC3)on2)cc1 + hydrogen, [H][H] = CC(C)c1cc(-c2ccccc2)no1	opening of the three-membered ring with hydrogen	-157.7
c1ccc(-c2cc(C3CC3)on2)cc1 + nitric acid, O[N+](=O)[O-] = O=[N+]([O-])c1ccccc1-c1cc(C2CC2)on1 + water, O	nitration of the aromatic ring with nitric acid	-107.1
c1ccc(-c2cc(C3CC3)on2)cc1 + hydrogen, [H][H] = CCCc1cc(-c2ccccc2)no1	opening of the three-membered ring with hydrogen	-153.6
c1ccc(-c2cc(C3CC3)on2)cc1 + chlorine, ClCl = Clc1cccc(-c2cc(C3CC3)on2)c1 + hydrogen chloride, Cl	chlorination of the aromatic ring	-122.9
c1ccc(-c2cc(C3CC3)on2)cc1 + chlorine, ClCl = Clc1ccc(-c2cc(C3CC3)on2)cc1 + hydrogen chloride, Cl	chlorination of the aromatic ring	-126.9